## Enthalpies of isomers (calculated, isolated molecules, 298.15 K)

### C6H8O2 (±0.18 kcal/mol)

isomer: enthalpy above the lowest of these (kcal/mol)
C/C(C=O)=C\[C@H]1CO1: 0.0
C/C(C=O)=C/[C@H]1CO1: 3.5

### C8H17N (±0.19 kcal/mol)

CC[C@H]1CC[C@@H]1N(C)C: 0.0
CC[C@H]1CC[C@H]1N(C)C: 1.5

### C12H20OSi (±0.2 kcal/mol)

C=C[C@H](C#CC)OC/C=C/[Si](C)(C)C: 0.0
C=C[C@H](C#CC)OC/C=C\[Si](C)(C)C: 1.0

### C9H10O (±0.2 kcal/mol)

C#CCC(=C)/C=C/[C@H]1CO1: 0.0
C#CCC(=C)/C=C\[C@H]1CO1: 3.7

### C7H11Cl (±0.18 kcal/mol)

ClC/C=C/CC1CC1: 0.0
ClC/C=C\CC1CC1: 1.5

### C5H10N2O2 (±0.19 kcal/mol)

CC(C)[N@]1C[C@H]1[N+](=O)[O-]: 0.0
CC(C)[N@]1C[C@@H]1[N+](=O)[O-]: 2.0

### C15H16FN3O4 (±1 kcal/mol)

CN(c1cccnc1C(=O)Oc1onc(F)c1O)C1CCCC1: 0.0
CC(=O)NCO[C@H](c1ccccc1)c1nonc1OC1(F)CC1: 18.2

### C12H21NO2S (±0.3 kcal/mol)

CC(=O)[C@]1(C(N)=O)CCC[C@H](C(C)C)CS1: 0.0
CC(=O)[C@]1(C(N)=O)CCC[C@@H](C(C)C)CS1: 1.6